Bond dissociation enthalpies (computed, gas phase, 298.15 K, some bonds left out, from a machine-learned potential, ±0.5 kcal/mol)

CC(=O)Nc1ccc2cc(OC(C)=O)oc2c1

bond: radicals formed, bond dissociation enthalpy (kcal/mol)
C-O: CC(=O)Nc1ccc2cc([O])oc2c1 + C[C]=O (acetyl radical), 54.1
C-N: C[C]=O (acetyl radical) + CC(=O)Oc1cc2ccc([NH])cc2o1, 80.8
C-C: [CH3] (methyl radical) + CC(=O)Oc1cc2ccc(N[C]=O)cc2o1, 87.9
N-H: CC(=O)[N]c1ccc2cc(OC(C)=O)oc2c1 + [H] (hydrogen atom), 93.4
C-C: CC(=O)Nc1ccc2cc(O[C]=O)oc2c1 + [CH3] (methyl radical), 95.7
C-H: [CH2]C(=O)Oc1cc2ccc(NC(C)=O)cc2o1 + [H] (hydrogen atom), 97.9
C-H: [CH2]C(=O)Nc1ccc2cc(OC(C)=O)oc2c1 + [H] (hydrogen atom), 98.4
C-O: CC(=O)Nc1ccc2c[c]oc2c1 + CC([O])=O, 106.9
C-N: CC([NH])=O + CC(=O)Oc1cc2cc[c]cc2o1, 109.8
C-H: CC(=O)Nc1[c]cc2cc(OC(C)=O)oc2c1 + [H] (hydrogen atom), 113.4
C-H: CC(=O)Nc1c[c]c2cc(OC(C)=O)oc2c1 + [H] (hydrogen atom), 113.7
C-H: CC(=O)Nc1[c]c2oc(OC(C)=O)cc2cc1 + [H] (hydrogen atom), 115.6
C-H: CC(=O)Nc1ccc2[c]c(OC(C)=O)oc2c1 + [H] (hydrogen atom), 121.0

CN(CC(=O)O)C(=O)CC=O

C-C: CN([C]=O)CC(=O)O + [CH2]C=O, 79.0
C-C: [CH2]C(=O)N(C)CC(=O)O + [CH]=O (formyl radical), 79.2
C-C: [CH2]N(C)C(=O)CC=O + O=[C]O, 84.7
C-N: C[N]C(=O)CC=O + [CH2]C(=O)O, 86.5
C-H: CN([CH]C(=O)O)C(=O)CC=O + [H] (hydrogen atom), 89.5
C-H: CN(CC(=O)O)C(=O)C[C]=O + [H] (hydrogen atom), 90.6
C-N: [CH3] (methyl radical) + O=CCC(=O)[N]CC(=O)O, 90.6
C-H: CN(CC(=O)O)C(=O)[CH]C=O + [H] (hydrogen atom), 91.6
C-N: C[N]CC(=O)O + O=[C]CC=O, 92.0
C-H: [CH2]N(CC(=O)O)C(=O)CC=O + [H] (hydrogen atom), 94.5
C-O: CN(C[C]=O)C(=O)CC=O + [OH] (hydroxyl radical), 109.7
O-H: CN(CC([O])=O)C(=O)CC=O + [H] (hydrogen atom), 111.2

COC(=O)CC=C=O

C-H: COC(=O)[CH]C=C=O + [H] (hydrogen atom), 80.8
C-C: CO[C]=O + [CH2]C=C=O, 81.2
C-C: [CH2]C(=O)OC + [CH]=C=O, 87.3
C-O: [CH3] (methyl radical) + [O]C(=O)CC=C=O, 87.7
C-H: [CH2]OC(=O)CC=C=O + [H] (hydrogen atom), 99.6
C-O: C[O] (methoxy radical) + O=[C]CC=C=O, 99.9
C-H: COC(=O)C[C]=C=O + [H] (hydrogen atom), 103.0

CCC(C)=[N+]=[N-]

C-C: [CH3] (methyl radical) + [CH2]C(C)=[N+]=[N-], 60.1
C-H: C[CH]C(C)=[N+]=[N-] + [H] (hydrogen atom), 70.3
C-H: [CH2]C(CC)=[N+]=[N-] + [H] (hydrogen atom), 72.2
C-C: CC[C]=[N+]=[N-] + [CH3] (methyl radical), 84.8
C-H: [CH2]CC(C)=[N+]=[N-] + [H] (hydrogen atom), 101.7